**Conformers, calculated (gas phase, atoms numbered as in the SMILES, hydrogens last, ±0.004 eV)**

**CC(=O)N[SiH2]OC[S@@](C)=O**

conformer  shape                                                                                                                            ΔE (eV)
1          C1-C2-N4-Si5 179°; C2-N4-Si5-O6 179°; N4-Si5-O6-C7 67°; Si5-O6-C7-S8 -102°; O6-C7-S8-C9 -51°; hydrogen bond N4-H···O10 1.94 Å    0.000
2          C1-C2-N4-Si5 -177°; C2-N4-Si5-O6 -179°; N4-Si5-O6-C7 -63°; Si5-O6-C7-S8 105°; O6-C7-S8-C9 180°; hydrogen bond N4-H···O10 1.97 Å  0.064
3          C1-C2-N4-Si5 -179°; C2-N4-Si5-O6 66°; N4-Si5-O6-C7 -129°; Si5-O6-C7-S8 -72°; O6-C7-S8-C9 -68°                                    0.086
4          C1-C2-N4-Si5 7°; C2-N4-Si5-O6 96°; N4-Si5-O6-C7 97°; Si5-O6-C7-S8 -65°; O6-C7-S8-C9 -60°; hydrogen bond N4-H···O10 2.23 Å        0.099

**CC(=O)N[SiH2]OCc1ccc(Cl)cc1**

conformer  shape                                                                                          ΔE (eV)
1          C1-C2-N4-Si5 -175°; C2-N4-Si5-O6 73°; N4-Si5-O6-C7 -56°; Si5-O6-C7-C8 87°; O6-C7-C8-C9 45°     0.000
2          C1-C2-N4-Si5 180°; C2-N4-Si5-O6 -72°; N4-Si5-O6-C7 64°; Si5-O6-C7-C8 -92°; O6-C7-C8-C9 143°    0.015
3          C1-C2-N4-Si5 174°; C2-N4-Si5-O6 71°; N4-Si5-O6-C7 -79°; Si5-O6-C7-C8 -64°; O6-C7-C8-C9 105°    0.025
4          C1-C2-N4-Si5 -179°; C2-N4-Si5-O6 179°; N4-Si5-O6-C7 -77°; Si5-O6-C7-C8 67°; O6-C7-C8-C9 -108°  0.084

**CC(=O)N[SiH2]OCc1ccco1**

conformer  shape                                                                                           ΔE (eV)
1          C1-C2-N4-Si5 177°; C2-N4-Si5-O6 69°; N4-Si5-O6-C7 -79°; Si5-O6-C7-C8 -56°; O6-C7-C8-C9 106°     0.000
2          C1-C2-N4-Si5 177°; C2-N4-Si5-O6 -177°; N4-Si5-O6-C7 78°; Si5-O6-C7-C8 -52°; O6-C7-C8-C9 109°    0.041
3          C1-C2-N4-Si5 -176°; C2-N4-Si5-O6 179°; N4-Si5-O6-C7 -79°; Si5-O6-C7-C8 49°; O6-C7-C8-C9 -108°   0.042
4          C1-C2-N4-Si5 -177°; C2-N4-Si5-O6 -180°; N4-Si5-O6-C7 -66°; Si5-O6-C7-C8 110°; O6-C7-C8-C9 111°  0.052
5          C1-C2-N4-Si5 178°; C2-N4-Si5-O6 67°; N4-Si5-O6-C7 -90°; Si5-O6-C7-C8 164°; O6-C7-C8-C9 -108°    0.053

**CC(=O)OCO[SiH2]C1CCC1**

conformer  shape                                                                                          ΔE (eV)
1          C1-C2-O4-C5 178°; C2-O4-C5-O6 -77°; O4-C5-O6-Si7 104°; C5-O6-Si7-C8 -103°; O6-Si7-C8-C9 -148°  0.000
2          C1-C2-O4-C5 -175°; C2-O4-C5-O6 82°; O4-C5-O6-Si7 57°; C5-O6-Si7-C8 -78°; O6-Si7-C8-C9 -161°    0.039
3          C1-C2-O4-C5 176°; C2-O4-C5-O6 -82°; O4-C5-O6-Si7 -79°; C5-O6-Si7-C8 90°; O6-Si7-C8-C9 -71°     0.043
4          C1-C2-O4-C5 -180°; C2-O4-C5-O6 -86°; O4-C5-O6-Si7 -66°; C5-O6-Si7-C8 102°; O6-Si7-C8-C9 -175°  0.055
5          C1-C2-O4-C5 -180°; C2-O4-C5-O6 -180°; O4-C5-O6-Si7 -64°; C5-O6-Si7-C8 -158°; O6-Si7-C8-C9 51°  0.082

**CC(=O)OCO[SiH2]CCO**

conformer  shape                                                                                                                         ΔE (eV)
1          C1-C2-O4-C5 177°; C2-O4-C5-O6 -83°; O4-C5-O6-Si7 165°; C5-O6-Si7-C8 -118°; O6-Si7-C8-C9 40°; hydrogen bond O10-H···O3 1.93 Å  0.000
2          C1-C2-O4-C5 -178°; C2-O4-C5-O6 79°; O4-C5-O6-Si7 -94°; C5-O6-Si7-C8 -47°; O6-Si7-C8-C9 80°; hydrogen bond O10-H···O3 2.01 Å   0.012
3          C1-C2-O4-C5 174°; C2-O4-C5-O6 -86°; O4-C5-O6-Si7 133°; C5-O6-Si7-C8 -66°; O6-Si7-C8-C9 -61°; hydrogen bond O10-H···O3 2.22 Å  0.054
4          C1-C2-O4-C5 174°; C2-O4-C5-O6 -150°; O4-C5-O6-Si7 88°; C5-O6-Si7-C8 -97°; O6-Si7-C8-C9 53°                                    0.108
5          C1-C2-O4-C5 180°; C2-O4-C5-O6 178°; O4-C5-O6-Si7 -75°; C5-O6-Si7-C8 62°; O6-Si7-C8-C9 55°                                     0.139

**CC(=O)OCO[SiH2]OC(C)=O**

conformer  shape                                                                                         ΔE (eV)
1          C1-C2-O4-C5 -177°; C2-O4-C5-O6 71°; O4-C5-O6-Si7 -121°; C5-O6-Si7-O8 -107°; O6-Si7-O8-C9 64°  0.000
2          C1-C2-O4-C5 -170°; C2-O4-C5-O6 87°; O4-C5-O6-Si7 -114°; C5-O6-Si7-O8 57°; O6-Si7-O8-C9 57°    0.044
3          C1-C2-O4-C5 171°; C2-O4-C5-O6 -162°; O4-C5-O6-Si7 90°; C5-O6-Si7-O8 -77°; O6-Si7-O8-C9 71°    0.086
4          C1-C2-O4-C5 -180°; C2-O4-C5-O6 175°; O4-C5-O6-Si7 83°; C5-O6-Si7-O8 101°; O6-Si7-O8-C9 -66°   0.105
5          C1-C2-O4-C5 179°; C2-O4-C5-O6 -176°; O4-C5-O6-Si7 -86°; C5-O6-Si7-O8 -101°; O6-Si7-O8-C9 65°  0.107